Conformers, computed (isolated molecules, atoms numbered as in the SMILES, hydrogens last, ±0.4 kJ/mol)

**NC(=O)[C@H](Cc1ccc([N+](=O)[O-])cc1)N=O**

conformer: shape | relative energy (kJ/mol)
1: H17-N1-C2-O3 -180°; N1-C2-C4-C5 105°; C2-C4-C5-C6 170°; C4-C5-C6-C7 -81°; C8-C9-N10-O11 -1° | 0.00
2: H17-N1-C2-O3 8°; N1-C2-C4-C5 179°; C2-C4-C5-C6 81°; C4-C5-C6-C7 -96°; C8-C9-N10-O11 178° | 0.36
3: H17-N1-C2-O3 10°; N1-C2-C4-C5 -165°; C2-C4-C5-C6 76°; C4-C5-C6-C7 82°; C8-C9-N10-O11 179° | 1.53
4: H17-N1-C2-O3 171°; N1-C2-C4-C5 -173°; C2-C4-C5-C6 175°; C4-C5-C6-C7 -88°; C8-C9-N10-O11 0° | 3.70
5: H17-N1-C2-O3 -166°; N1-C2-C4-C5 84°; C2-C4-C5-C6 60°; C4-C5-C6-C7 -95°; C8-C9-N10-O11 2° | 3.95

**CS[C@H]1O[C@H](C(C)(C)C)C[C@H]2C[C@H](C#N)[C@@H]([N+](=O)[O-])[C@H]21**

1: C1-S2-C3-O4 74°; O4-C5-C6-C7 60°; C13-C16-N17-O18 160°; S2 on C3 axial; C6 on C5 equatorial; C12 on C11 axial; C16 on C20 equatorial | 0.00
2: C1-S2-C3-O4 67°; O4-C5-C6-C7 177°; C13-C16-N17-O18 -145° | 25.61
3: C1-S2-C3-O4 66°; O4-C5-C6-C7 -69°; C13-C16-N17-O18 63° | 31.61

**CS[C@H]1O[C@H](C(C)(C)C)C[C@H]2C[C@H](C#N)[C@@H]([N+](=O)[O-])[C@@H]21**

1: C1-S2-C3-O4 65°; O4-C5-C6-C7 -58°; C13-C16-N17-O18 -125° | 0.00
2: C1-S2-C3-O4 66°; O4-C5-C6-C7 63°; C13-C16-N17-O18 52° | 0.09
3: C1-S2-C3-O4 -69°; O4-C5-C6-C7 65°; C13-C16-N17-O18 71° | 12.25

**N#Cc1ccc(C/C(O)=C/C2CC2)cc1**

1: C5-C6-C7-C8 -92°; C6-C7-C8-O9 -66°; C7-C8-O9-H20 176°; C8-C10-C11-C12 56° | 0.00
2: C5-C6-C7-C8 82°; C6-C7-C8-O9 -67°; C7-C8-O9-H20 175°; C8-C10-C11-C12 126° | 0.06
3: C5-C6-C7-C8 -90°; C6-C7-C8-O9 179°; C7-C8-O9-H20 -177°; C8-C10-C11-C12 -127° | 0.14
4: C5-C6-C7-C8 -67°; C6-C7-C8-O9 -65°; C7-C8-O9-H20 175°; C8-C10-C11-C12 57° | 0.28
5: C5-C6-C7-C8 -88°; C6-C7-C8-O9 -66°; C7-C8-O9-H20 -180°; C8-C10-C11-C12 -125° | 0.69

**N#Cc1ccc(C/C(O)=C\C2CC2)cc1**

1: C5-C6-C7-C8 -99°; C6-C7-C8-O9 -79°; C7-C8-O9-H20 175°; C8-C10-C11-C12 133° | 0.00
2: C5-C6-C7-C8 88°; C6-C7-C8-O9 73°; C7-C8-O9-H20 -175°; C8-C10-C11-C12 -59° | 0.19
3: C5-C6-C7-C8 67°; C6-C7-C8-O9 -72°; C7-C8-O9-H20 177°; C8-C10-C11-C12 -65° | 0.51
4: C5-C6-C7-C8 -104°; C6-C7-C8-O9 -75°; C7-C8-O9-H20 176°; C8-C10-C11-C12 -84° | 0.92
5: C5-C6-C7-C8 86°; C6-C7-C8-O9 -70°; C7-C8-O9-H20 176°; C8-C10-C11-C12 -162° | 1.00

**CC(=O)[C@H]1CC(=O)N(C(C)(C)C)C1**

1: C1-C2-C4-C5 61°; C6-N8-C9-C10 -61° | 0.00
2: C1-C2-C4-C5 58°; C6-N8-C9-C10 178° | 0.71
3: C1-C2-C4-C5 -57°; C6-N8-C9-C10 179° | 3.48
4: C1-C2-C4-C5 176°; C6-N8-C9-C10 178° | 5.68
5: C1-C2-C4-C5 -37°; C6-N8-C9-C10 -60° | 6.30